Electron affinities of radicals (calculated, gas phase, 298.15 K, machine-learned potential, ±0.5 kcal/mol)

radical	anion	electron affinity (kcal/mol)
[NH]S(=O)(=O)c1cc[nH]n1	[NH-]S(=O)(=O)c1cc[nH]n1	75.8
NS(=O)(=O)C1=N[N]C=C1	NS(=O)(=O)c1cc[n-]n1	91.4